**Effects of one substituent (computed, isolated molecules, 298.15 K, from a machine-learned potential, ±2 kJ/mol)**

Bond dissociation enthalpy

substituent: molecule, product, bond dissociation enthalpy (kJ/mol)
bromo: BrCC#CCC1CC1, BrCC#C[CH]C1CC1 + [H], 357.6
methylthio: CSCC#CCC1CC1, CSCC#C[CH]C1CC1 + [H], 358.8
fluoro: FCC#CCC1CC1, FCC#C[CH]C1CC1 + [H], 359.0
hydroxy: OCC#CCC1CC1, OCC#C[CH]C1CC1 + [H], 359.3
acetoxy: CC(=O)OCC#CCC1CC1, CC(=O)OCC#C[CH]C1CC1 + [H], 359.3
benzyl: C(#CCC1CC1)CCc1ccccc1, C(#CCCc1ccccc1)[CH]C1CC1 + [H], 359.5
amino: NCC#CCC1CC1, NCC#C[CH]C1CC1 + [H], 359.6
nitro: O=[N+]([O-])CC#CCC1CC1, O=[N+]([O-])CC#C[CH]C1CC1 + [H], 359.8
tert-butyl: CC(C)(C)CC#CCC1CC1, CC(C)(C)CC#C[CH]C1CC1 + [H], 359.9
phenyl: C(#CCC1CC1)Cc1ccccc1, C(#CCc1ccccc1)[CH]C1CC1 + [H], 359.9
methylsulfonyl: CS(=O)(=O)CC#CCC1CC1, CS(=O)(=O)CC#C[CH]C1CC1 + [H], 360.0
isopropyl: CC(C)CC#CCC1CC1, CC(C)CC#C[CH]C1CC1 + [H], 360.0
methyl: CCC#CCC1CC1, CCC#C[CH]C1CC1 + [H], 360.1
dimethylamino: CN(C)CC#CCC1CC1, CN(C)CC#C[CH]C1CC1 + [H], 360.1
cyclopropyl: C(#CCC1CC1)CC1CC1, C(#CCC1CC1)[CH]C1CC1 + [H], 360.1
mercapto: SCC#CCC1CC1, SCC#C[CH]C1CC1 + [H], 360.1
ethyl: CCCC#CCC1CC1, CCCC#C[CH]C1CC1 + [H], 360.1
acetyl: CC(=O)CC#CCC1CC1, CC(=O)CC#C[CH]C1CC1 + [H], 360.2
H: CC#CCC1CC1, CC#C[CH]C1CC1 + [H], 360.2
vinyl: C=CCC#CCC1CC1, C=CCC#C[CH]C1CC1 + [H], 360.3
methoxy: COCC#CCC1CC1, COCC#C[CH]C1CC1 + [H], 360.7
acetamido: CC(=O)NCC#CCC1CC1, CC(=O)NCC#C[CH]C1CC1 + [H], 360.7
formyl: O=CCC#CCC1CC1, O=CCC#C[CH]C1CC1 + [H], 360.9
methoxycarbonyl: COC(=O)CC#CCC1CC1, COC(=O)CC#C[CH]C1CC1 + [H], 360.9
aminomethyl: NCCC#CCC1CC1, NCCC#C[CH]C1CC1 + [H], 361.0
chloro: ClCC#CCC1CC1, ClCC#C[CH]C1CC1 + [H], 361.0
carboxy: O=C(O)CC#CCC1CC1, O=C(O)CC#C[CH]C1CC1 + [H], 361.0
ethynyl: C#CCC#CCC1CC1, C#CCC#C[CH]C1CC1 + [H], 361.1
hydroxymethyl: OCCC#CCC1CC1, OCCC#C[CH]C1CC1 + [H], 361.3
cyano: N#CCC#CCC1CC1, N#CCC#C[CH]C1CC1 + [H], 361.5
trifluoromethyl: FC(F)(F)CC#CCC1CC1, FC(F)(F)CC#C[CH]C1CC1 + [H], 361.8
carbamoyl: NC(=O)CC#CCC1CC1, NC(=O)CC#C[CH]C1CC1 + [H], 362.1

substituent: molecule, product, bond dissociation enthalpy (kJ/mol)
methoxycarbonyl: CCCNC(=O)C(N)C(=O)OC, CC[CH]NC(=O)C(N)C(=O)OC + [H], 387.1
tert-butyl: CCCNC(=O)C(N)C(C)(C)C, CC[CH]NC(=O)C(N)C(C)(C)C + [H], 388.5
acetyl: CCCNC(=O)C(N)C(C)=O, CC[CH]NC(=O)C(N)C(C)=O + [H], 388.7
aminomethyl: CCCNC(=O)C(N)CN, CC[CH]NC(=O)C(N)CN + [H], 388.9
cyclobutyl: CCCNC(=O)C(N)C1CCC1, CC[CH]NC(=O)C(N)C1CCC1 + [H], 389.0
methyl: CCCNC(=O)C(C)N, CC[CH]NC(=O)C(C)N + [H], 389.0
formyl: CCCNC(=O)C(N)C=O, CC[CH]NC(=O)C(N)C=O + [H], 389.2
hydroxymethyl: CCCNC(=O)C(N)CO, CC[CH]NC(=O)C(N)CO + [H], 389.4
cyclopropyl: CCCNC(=O)C(N)C1CC1, CC[CH]NC(=O)C(N)C1CC1 + [H], 389.4
fluoro: CCCNC(=O)C(N)F, CC[CH]NC(=O)C(N)F + [H], 389.5
H: CCCNC(=O)CN, CC[CH]NC(=O)CN + [H], 389.5
nitro: CCCNC(=O)C(N)[N+](=O)[O-], CC[CH]NC(=O)C(N)[N+](=O)[O-] + [H], 389.5
carbamoyl: CCCNC(=O)C(N)C(N)=O, CC[CH]NC(=O)C(N)C(N)=O + [H], 389.6
acetamido: CCCNC(=O)C(N)NC(C)=O, CC[CH]NC(=O)C(N)NC(C)=O + [H], 389.9
methoxy: CCCNC(=O)C(N)OC, CC[CH]NC(=O)C(N)OC + [H], 390.0
ethyl: CCCNC(=O)C(N)CC, CC[CH]NC(=O)C(N)CC + [H], 390.3
trifluoromethyl: CCCNC(=O)C(N)C(F)(F)F, CC[CH]NC(=O)C(N)C(F)(F)F + [H], 390.7
bromo: CCCNC(=O)C(N)Br, CC[CH]NC(=O)C(N)Br + [H], 390.8
carboxy: CCCNC(=O)C(N)C(=O)O, CC[CH]NC(=O)C(N)C(=O)O + [H], 390.8
hydroxy: CCCNC(=O)C(N)O, CC[CH]NC(=O)C(N)O + [H], 391.0
ethynyl: C#CC(N)C(=O)NCCC, C#CC(N)C(=O)N[CH]CC + [H], 391.8
cyano: CCCNC(=O)C(N)C#N, CC[CH]NC(=O)C(N)C#N + [H], 391.9
methylsulfonyl: CCCNC(=O)C(N)S(C)(=O)=O, CC[CH]NC(=O)C(N)S(C)(=O)=O + [H], 392.1
benzyl: CCCNC(=O)C(N)Cc1ccccc1, CC[CH]NC(=O)C(N)Cc1ccccc1 + [H], 392.1
acetoxy: CCCNC(=O)C(N)OC(C)=O, CC[CH]NC(=O)C(N)OC(C)=O + [H], 392.8
chloro: CCCNC(=O)C(N)Cl, CC[CH]NC(=O)C(N)Cl + [H], 393.4
phenyl: CCCNC(=O)C(N)c1ccccc1, CC[CH]NC(=O)C(N)c1ccccc1 + [H], 393.9
vinyl: C=CC(N)C(=O)NCCC, C=CC(N)C(=O)N[CH]CC + [H], 394.3
amino: CCCNC(=O)C(N)N, CC[CH]NC(=O)C(N)N + [H], 394.8
methylthio: CCCNC(=O)C(N)SC, CC[CH]NC(=O)C(N)SC + [H], 396.0
mercapto: CCCNC(=O)C(N)S, CC[CH]NC(=O)C(N)S + [H], 398.4
dimethylamino: CCCNC(=O)C(N)N(C)C, CC[CH]NC(=O)C(N)N(C)C + [H], 398.7
isopropyl: CCCNC(=O)C(N)C(C)C, CC[CH]NC(=O)C(N)C(C)C + [H], 401.9
2-oxopropyl: CCCNC(=O)C(N)CC(C)=O, CC[CH]NC(=O)C(N)CC(C)=O + [H], 404.3

Proton affinity

substituent: molecule, product, proton affinity (kJ/mol)
bromo: N#CC(N)(Br)CC(F)(F)F, N#CC([NH3+])(Br)CC(F)(F)F, 796.1
difluoromethyl: N#CC(N)(CC(F)(F)F)C(F)F, N#CC([NH3+])(CC(F)(F)F)C(F)F, 813.5
hydroxy: N#CC(N)(O)CC(F)(F)F, N#CC([NH3+])(O)CC(F)(F)F, 818.3
H: N#CC(N)CC(F)(F)F, N#CC([NH3+])CC(F)(F)F, 826.9
propynyl: CC#CC(N)(C#N)CC(F)(F)F, CC#CC([NH3+])(C#N)CC(F)(F)F, 850.7
dihydroxyboryl: N#CC(N)(CC(F)(F)F)B(O)O, N#CC([NH3+])(CC(F)(F)F)B(O)O, 865.0
trimethylsilyl: C[Si](C)(C)C(N)(C#N)CC(F)(F)F, C[Si](C)(C)C([NH3+])(C#N)CC(F)(F)F, 870.1